Enthalpies of isomers of C12H13NO3, calculated (isolated molecules, 298.15 K, ±0.011 eV)

isomer	relative enthalpy (eV)
CC(=O)N[C@H](O)/C=C/C(=O)c1ccccc1	0.000
CC(=O)N[C@H](O)/C=C\C(=O)c1ccccc1	0.029